## Calculated bonds broken and formed (isolated molecules, 298.15 K, bond dissociation enthalpies in kJ/mol, ±2 kJ/mol)

CC(C)CNC(=O)NCC#N + ClCl (chlorine) → N#CCNC(=O)NCCl + CC(C)Cl; broken C-C in CC(C)CNC(=O)NCC#N 346, Cl-Cl in ClCl (chlorine) 242; formed C-Cl in N#CCNC(=O)NCCl 330, C-Cl in CC(C)Cl 357; ΔH 588 - 687 = -99 kJ/mol